**Calculated reaction energies (isolated molecules, 298.15 K, ±0.6 kcal/mol)**

| reaction | type | ΔH (kcal/mol) | ΔG (kcal/mol) |
| --- | --- | --- | --- |
| OCCN=CCS + ClCl -> OC(Cl)CN=CCS + Cl | chlorination of a saturated carbon | -35.0 | -34.0 |
| OCCN=CCS + ClCl -> OCC(Cl)N=CCS + Cl | chlorination of a saturated carbon | -30.1 | -29.6 |